## Bonds broken and formed (calculated, gas phase, 298.15 K, bond dissociation enthalpies in kcal/mol, ±0.5 kcal/mol)

C=CC1CCCCC1[N+](=O)[O-] + O → C=CC1CCCCC1O + O=[NH+][O-]
Broken: C-N in C=CC1CCCCC1[N+](=O)[O-] 63.8, O-H in O 118.6
Formed: C-O in C=CC1CCCCC1O 97.6, N-H in O=[NH+][O-] 70.4
ΔH = 182.4 - 168.0 = 14.4 kcal/mol

CCCCO + N → NO + CCCC
Broken: O-C in CCCCO 93.9, N-H in N 107.2
Formed: O-N in NO 63.6, C-H in CCCC 101.3
ΔH = 201.1 - 164.9 = 36.2 kcal/mol